Calculated reaction energies (isolated molecules, 298.15 K, machine-learned potential, ±0.5 kcal/mol):

reaction: type | ΔH (kcal/mol)
CC=Cc1ccco1 + Br (hydrogen bromide) = CC(Br)Cc1ccco1: addition of hydrogen bromide to the C=C bond | -14.3
CC=Cc1cccs1 + [H][H] (hydrogen) = CCCc1cccs1: hydrogenation of the C=C bond | -25.0
CCC=CB(O)O + Cl (hydrogen chloride) = CCCC(Cl)B(O)O: addition of hydrogen chloride to the C=C bond | -13.7
CCC=CC#N + Cl (hydrogen chloride) = CCC(Cl)CC#N: addition of hydrogen chloride to the C=C bond | -13.8
CCC=CC=O + Br (hydrogen bromide) = CCCC(Br)C=O: addition of hydrogen bromide to the C=C bond | -11.9
CCC=CCC(=O)O + CN (methylamine) = CCC=CCC(=O)NC + O (water): condensation of the acid with methylamine | -6.2
CCC=CCC(C)=O + Br (hydrogen bromide) = CCCC(Br)CC(C)=O: addition of hydrogen bromide to the C=C bond | -18.1
CCC=CCF + Br (hydrogen bromide) = CCC(Br)CCF: addition of hydrogen bromide to the C=C bond | -19.2
CCC=CN + ClCl (chlorine) = NC=CCCCl + Cl (hydrogen chloride): chlorination of a saturated carbon | -30.0
CCC=CN(C)C + C=CC=C (1,3-butadiene) = CCC1CC=CCC1N(C)C: Diels-Alder reaction with 1,3-butadiene | -33.5
CCC=COC + C (methane) = CC (ethane) + CC=COC: exchange of groups with methane | 2.6